Conformers of Fc1ccc(CC#CS)cc1, calculated (isolated molecules, atoms numbered as in the SMILES, hydrogens last, ±0.1 kcal/mol)

conformer	shape	ΔE (kcal/mol)
1	C4-C5-C6-C7 -90°	0.00
2	C4-C5-C6-C7 89°	0.05